Distorted molecules: calculated positions (Å) and forces (kJ/mol/Å, ±0.9); atoms in the order of the SMILES, hydrogens last

COc1ccc(-c2nccc(OC(C)=O)n2)cc1

Energy above the relaxed shape: 64.6 kJ/mol

atom x y z Fx Fy Fz
C1 -0.503 0.112 -5.946 64.4 112.1 79.6
O2 -0.755 1.001 -4.821 3.6 -38.6 -95.5
C3 -0.516 0.506 -3.603 58.9 -49.5 166.7
C4 -0.735 1.380 -2.491 -23.9 -4.9 -390.2
C5 -0.463 0.967 -1.253 -73.7 32.2 303.6
C6 -0.058 -0.316 -0.941 106.8 -89.2 -182.5
C7 0.193 -0.765 0.430 59.1 27.2 54.7
N8 0.723 -1.970 0.632 -32.8 -67.5 -20.6
C9 0.892 -2.381 1.895 -33.5 185.9 38.1
C10 0.606 -1.525 2.990 58.3 -195.8 -80.5
C11 0.126 -0.285 2.632 55.9 -45.2 142.3
O12 -0.246 0.614 3.572 -1.8 114.3 157.2
C13 0.550 0.859 4.722 -208.7 64.9 -118.1
C14 -0.135 1.862 5.627 -14.5 2.1 -217.8
O15 1.591 0.349 4.888 162.4 -73.7 38.5
N16 -0.046 0.108 1.428 -75.7 59.2 -207.8
C17 0.244 -1.147 -2.076 -21.5 -89.0 359.8
C18 -0.007 -0.811 -3.340 -101.2 246.9 -246.4
H19 -0.811 0.704 -6.806 30.6 -21.5 -1.0
H20 0.571 -0.191 -5.961 -77.4 35.3 -18.5
H21 -1.122 -0.749 -5.847 -44.8 -71.3 -4.2
H22 -1.133 2.355 -2.764 15.6 -7.6 40.5
H23 -0.704 1.627 -0.419 22.7 -6.8 -16.9
H24 1.294 -3.364 1.999 16.1 -40.4 29.6
H25 0.782 -1.841 4.009 -12.7 12.1 -14.4
H26 -1.090 1.451 5.893 -30.7 -20.4 57.2
H27 -0.382 2.761 5.020 39.4 -45.9 48.4
H28 0.543 2.059 6.417 16.8 29.0 82.4
H29 0.580 -2.140 -1.843 22.6 -23.6 -0.6
H30 0.147 -1.461 -4.183 19.7 -30.5 16.6

C=C/C=C\[C@@H](C=O)c1ccc(OC)cc1

Energy above the relaxed shape: 976.9 kJ/mol

atom x y z Fx Fy Fz
C1 -1.751 -3.502 1.528 1414.8 282.3 812.3
C2 -1.159 -2.222 1.768 73.6 -863.9 106.4
C3 0.144 -2.051 2.353 104.2 23.3 -21.5
C4 0.700 -0.827 2.303 381.9 -254.3 392.4
C5 0.088 0.380 2.054 -400.3 522.1 -153.6
C6 0.696 1.646 2.689 564.9 -15.1 4.2
O7 1.896 1.690 3.213 -535.1 -22.7 -177.1
C8 -0.117 0.647 0.517 286.2 20.6 -217.3
C9 1.193 0.462 -0.312 -1114.5 207.2 -418.1
C10 1.053 0.533 -1.791 -230.8 286.0 435.4
C11 -0.197 1.242 -2.303 657.6 -521.2 223.6
O12 -0.232 1.386 -3.599 -382.0 88.4 -50.5
C13 0.819 1.059 -4.380 286.8 287.6 16.6
C14 -1.205 1.164 -1.404 -693.2 510.4 -885.2
C15 -1.443 1.117 -0.166 1458.7 -633.4 -340.4
H16 -1.064 -4.369 2.141 -229.3 195.2 -209.9
H17 -2.545 -3.684 1.161 -987.7 -219.3 -469.6
H18 -1.651 -1.509 1.356 -260.8 499.2 -224.3
H19 0.850 -2.829 2.754 -145.2 29.2 -59.5
H20 1.701 -0.676 2.902 -156.4 -48.7 -149.9
H21 -0.986 0.534 2.400 75.0 -87.9 10.3
H22 0.204 2.589 2.359 2.5 -36.3 70.5
H23 1.995 0.205 0.115 583.6 -192.2 311.7
H24 1.993 0.563 -2.229 121.2 -25.6 -144.3
H25 1.229 0.101 -4.357 23.1 -179.4 70.9
H26 1.641 1.815 -4.175 -36.3 -99.0 -9.4
H27 0.567 1.268 -5.362 -88.2 26.4 -183.5
H28 -2.240 1.743 -2.039 238.9 -169.7 138.8
H29 -1.884 1.319 0.537 -1013.5 391.1 1121.3

C[S@@](=O)/C=C/c1cccc(-c2ccc(Cl)cc2)c1

Energy above the relaxed shape: 44.7 kJ/mol

atom x y z Fx Fy Fz
C1 1.726 1.551 -4.739 184.3 52.5 52.0
S2 -0.027 1.299 -4.677 -5.5 -49.5 -54.5
O3 -0.274 0.078 -5.479 -22.6 7.6 -18.4
C4 -0.074 0.802 -3.019 23.5 55.6 219.8
C5 -0.451 -0.428 -2.654 30.1 41.5 -42.0
C6 -0.561 -1.021 -1.335 -55.4 -4.9 108.2
C7 -0.972 -2.359 -1.225 11.9 47.4 -0.7
C8 -1.133 -2.935 0.030 46.0 -15.1 71.9
C9 -0.824 -2.205 1.175 -56.7 68.5 102.4
C10 -0.495 -0.819 1.120 7.0 -187.2 -4.9
C11 -0.202 -0.028 2.322 -60.4 -8.0 -16.6
C12 0.446 -0.588 3.424 26.5 -159.7 -155.6
C13 0.724 0.143 4.524 50.1 64.4 274.1
C14 0.269 1.458 4.619 -15.2 -24.1 -85.8
Cl15 0.579 2.413 6.013 5.0 0.4 13.5
C16 -0.423 2.013 3.540 59.3 126.2 107.7
C17 -0.646 1.291 2.395 41.6 -58.1 63.6
C18 -0.384 -0.291 -0.133 67.1 140.5 -142.0
H19 2.320 0.614 -4.500 -96.5 95.9 -25.2
H20 2.032 2.378 -4.032 -40.4 -86.0 -61.1
H21 1.973 1.899 -5.754 -15.3 -22.6 28.4
H22 0.196 1.558 -2.256 -15.2 -27.4 -64.6
H23 -0.666 -1.048 -3.487 -30.9 -78.4 -58.6
H24 -1.175 -2.919 -2.120 -2.3 -14.2 -15.5
H25 -1.430 -3.973 0.163 -1.0 25.4 -25.4
H26 -0.984 -2.607 2.190 15.2 -14.5 -73.3
H27 0.801 -1.631 3.341 -23.2 68.8 14.7
H28 1.245 -0.281 5.414 -37.3 25.0 -93.7
H29 -0.669 3.076 3.618 -23.1 -46.0 -13.4
H30 -1.193 1.748 1.620 -44.1 27.0 -89.6
H31 -0.064 0.763 -0.194 -22.4 -50.9 -15.5

O=C1NC(=O)[C@@H](C2CCC2)[C@@H]1c1ccco1

Energy above the relaxed shape: 233.6 kJ/mol

atom x y z Fx Fy Fz
O1 1.460 -2.636 2.129 42.6 -165.1 167.5
C2 1.571 -1.729 1.396 -158.4 197.1 -283.7
N3 2.678 -1.054 0.945 -170.8 -1.4 6.8
C4 2.424 -0.017 0.086 -149.8 96.4 -71.8
O5 3.277 0.668 -0.403 29.0 16.3 -21.4
C6 0.798 0.143 -0.155 504.1 42.3 703.2
C7 0.537 0.367 -1.474 -56.0 -255.3 -545.2
C8 -0.924 0.519 -1.822 55.0 468.1 -8.0
C9 -0.470 1.484 -3.019 -119.4 288.0 530.1
C10 0.910 1.631 -2.261 -199.8 -179.0 -166.3
C11 0.361 -1.114 0.587 -76.1 163.5 147.9
C12 -0.810 -0.815 1.487 11.4 -14.5 -35.4
C13 -2.070 -1.262 1.479 -113.0 182.2 343.2
C14 -2.745 -0.591 2.702 558.1 2.8 -313.8
C15 -1.728 0.204 3.199 -379.5 -65.8 104.2
O16 -0.650 0.108 2.493 310.8 -22.8 -131.4
H17 3.579 -1.311 1.179 200.3 -43.7 58.3
H18 0.590 1.045 0.477 -8.7 -56.3 -34.4
H19 0.923 -0.583 -2.016 -41.6 138.8 17.9
H20 -1.438 1.167 -1.071 43.8 -43.2 -22.6
H21 -1.591 -0.200 -2.067 -149.7 -273.2 -63.9
H22 -0.445 0.951 -3.832 51.2 -259.3 -449.0
H23 -1.110 2.406 -3.164 84.6 -95.5 12.4
H24 0.856 2.468 -1.673 22.3 200.4 147.2
H25 1.720 1.638 -2.938 115.3 -9.7 -10.8
H26 0.032 -1.764 -0.166 -41.2 -154.1 -70.4
H27 -2.516 -1.973 0.870 -52.3 -101.9 -98.1
H28 -3.678 -0.783 2.987 -330.6 -38.1 130.0
H29 -1.723 0.853 4.073 17.9 -17.1 -42.7

NC(=O)[C@@H]1C(=O)N[C@H]1[C@@H]1CO1

Energy above the relaxed shape: 1098.5 kJ/mol

atom x y z Fx Fy Fz
N1 0.108 2.247 1.813 3912.8 -1728.5 1643.2
C2 0.664 1.004 1.344 -1065.1 1040.2 -235.7
O3 1.572 0.535 1.673 1377.9 -717.7 649.9
C4 0.013 0.635 0.205 -432.9 -273.5 -241.3
C5 -1.491 0.962 0.161 1469.0 -1530.1 -486.1
O6 -2.274 1.567 0.440 -1765.4 1930.5 728.9
N7 -1.795 -0.270 -0.203 213.8 -853.1 -95.9
C8 -0.394 -0.886 0.029 -140.9 204.6 -325.4
C9 0.024 -1.610 -1.242 417.6 218.3 -27.8
C10 1.521 -1.342 -1.523 -152.7 -116.4 -92.2
O11 0.435 -0.680 -2.319 95.0 -185.8 116.8
H12 0.482 2.622 2.865 -120.7 -150.6 -412.5
H13 -0.489 2.544 1.628 -3690.0 1755.0 -1176.0
H14 0.279 0.965 -0.708 212.7 132.3 -271.7
H15 -2.572 -0.945 -0.198 -14.6 155.4 17.0
H16 0.023 -1.476 0.798 -89.4 -65.2 177.9
H17 -0.270 -2.606 -1.573 -60.4 42.6 25.7
H18 2.191 -2.135 -1.936 -118.9 54.1 -56.7
H19 2.167 -0.732 -0.930 -47.6 88.0 62.1

CC(=O)OCSSCC(C)(C)C

Energy above the relaxed shape: 624.8 kJ/mol

atom x y z Fx Fy Fz
C1 2.393 1.144 2.619 344.3 -959.4 391.2
C2 1.461 1.986 2.257 -345.8 664.2 -423.3
O3 1.708 3.061 1.728 8.9 21.0 28.7
O4 0.229 1.577 2.372 -224.2 -80.0 10.0
C5 -0.785 2.483 1.810 47.1 60.5 249.8
S6 -0.978 2.368 0.066 -21.1 -88.0 -27.0
S7 -2.063 0.574 -0.055 -209.4 303.3 8.5
C8 -0.974 -0.693 0.102 51.4 -0.9 -737.2
C9 -0.384 -1.200 -1.361 -917.8 528.7 -268.3
C10 0.057 0.011 -2.321 1437.0 -1558.0 599.8
C11 0.413 -2.279 -1.251 513.2 -482.8 -13.4
C12 -1.804 -1.759 -2.170 30.4 113.3 405.4
H13 2.498 0.147 2.007 -89.1 170.8 84.9
H14 2.162 0.776 3.679 -1.9 4.0 -124.3
H15 3.371 1.372 2.728 270.2 195.3 -22.7
H16 -1.693 2.216 2.380 35.1 -5.7 -64.7
H17 -0.458 3.497 2.172 -45.3 -69.7 -98.7
H18 -1.461 -1.497 0.370 -236.4 -383.8 207.3
H19 -0.195 -0.462 0.596 509.2 140.3 411.7
H20 0.419 -0.448 -3.212 39.3 12.0 -62.4
H21 -0.478 0.631 -2.398 -1326.0 1429.3 -208.0
H22 0.888 0.396 -1.624 -34.4 -3.6 -168.8
H23 1.298 -1.878 -0.749 71.2 -69.4 5.8
H24 0.764 -2.783 -2.239 -59.8 97.9 144.1
H25 0.026 -3.097 -0.621 -4.0 33.7 -16.3
H26 -1.441 -2.047 -3.067 95.6 -133.1 -278.3
H27 -2.224 -2.627 -1.567 29.1 100.0 -86.9
H28 -2.549 -0.965 -2.371 33.3 -40.1 52.8

CC(=O)N1C[C@@H]1C

Energy above the relaxed shape: 23.3 kJ/mol

atom x y z Fx Fy Fz
C1 1.244 -1.059 1.562 -61.5 -167.1 -172.9
C2 -0.041 -0.247 1.577 52.4 34.6 188.4
O3 -0.464 0.260 2.620 28.3 -59.6 -139.5
N4 -0.666 -0.147 0.366 -25.6 -58.0 -65.7
C5 -1.351 1.035 -0.013 136.7 89.4 -6.1
C6 -0.089 0.608 -0.754 -89.2 -73.6 -26.2
C7 -0.178 -0.020 -2.147 116.3 6.9 72.6
H8 1.297 -1.694 2.447 1.3 23.2 -7.9
H9 1.292 -1.747 0.616 -12.8 122.6 164.6
H10 2.096 -0.407 1.522 37.9 36.3 10.9
H11 -2.276 0.950 -0.511 -82.1 -30.2 -40.5
H12 -1.266 1.867 0.668 -1.9 13.0 11.2
H13 0.839 1.102 -0.520 4.9 33.4 5.8
H14 -0.059 0.761 -2.899 -3.4 -10.4 -1.3
H15 0.628 -0.776 -2.286 -43.8 54.7 8.5
H16 -1.111 -0.526 -2.285 -57.4 -15.3 -2.0